Calculated isomers (gas phase, 298.15 K):

C11H12O2S (±0.6 kcal/mol):

isomer: ΔH relative to the lowest isomer listed (kcal/mol)
CSC/C=C/c1cccc(C(=O)O)c1: 0.0
CSCC(=O)c1cccc(C(C)=O)c1: 4.5
CSc1cccc(C(=O)CC(C)=O)c1: 5.2
COC(=O)c1cccc(/C=C/CS)c1: 9.2
CC(=O)Oc1cccc(/C=C/CS)c1: 9.7
COC(=O)C/C=C/c1cccc(S)c1: 11.2
C=Cc1cccc(C(=O)OCSC)c1: 12.2
C=CCOC(=O)c1cccc(SC)c1: 14.1
O=C(OCS)c1cccc(C2CC2)c1: 16.8
O=C(OCC1CC1)c1cccc(S)c1: 17.9
C=C/C=C(\COC)C(=O)c1cccs1: 47.0
C#CC[C@@H](c1ccccc1)S(C)(=O)=O: 49.0

C13H16F3N3O3S (±0.3 kcal/mol):

O=C(CC1(S[C@@H]2NCO[C@@H]2OC(F)(F)F)CCC1)n1cccn1: 0.0
O=C(CC1(S[C@@H]2NCO[C@H]2OC(F)(F)F)CCC1)n1cccn1: 1.1

C8H9NOS (±0.2 kcal/mol):

C=C[C@@H](CC#N)S/C=C/C=O: 0.0
C=C[C@@H](CC#N)S/C=C\C=O: 1.3